# Calculated conformers (isolated molecules, atoms numbered as in the SMILES, hydrogens last, machine-learned potential, ±0.4 kJ/mol)

## CP(C)[C@]12CC[C@H]1OC[C@@H]([N+](=O)[O-])[C@H]([Si](C)(C)CB(O)O)N2

| conformer | shape | ΔE (kJ/mol) |
| --- | --- | --- |
| 1 | C1-P2-C4-C5 -85°; C9-C10-N11-O12 -121°; C10-C14-Si15-C16 -164°; C14-Si15-C18-B19 60°; Si15-C18-B19-O20 -88°; hydrogen bond O20-H···O13 2.00 Å | 0.00 |
| 2 | C1-P2-C4-C5 157°; C9-C10-N11-O12 -116°; C10-C14-Si15-C16 -164°; C14-Si15-C18-B19 62°; Si15-C18-B19-O20 -86°; hydrogen bond O20-H···O13 1.99 Å | 2.08 |
| 3 | C1-P2-C4-C5 43°; C9-C10-N11-O12 77°; C10-C14-Si15-C16 -179°; C14-Si15-C18-B19 77°; Si15-C18-B19-O20 -87°; hydrogen bond O20-H···O12 1.96 Å | 6.08 |
| 4 | C1-P2-C4-C5 55°; C9-C10-N11-O12 94°; C10-C14-Si15-C16 48°; C14-Si15-C18-B19 177°; Si15-C18-B19-O20 87° | 26.13 |
| 5 | C1-P2-C4-C5 162°; C9-C10-N11-O12 107°; C10-C14-Si15-C16 171°; C14-Si15-C18-B19 -50°; Si15-C18-B19-O20 -37° | 35.55 |

## CP(C)[C@]12CCC[C@H](OC(F)(F)F)[C@H]1NSC2

| conformer | shape | ΔE (kJ/mol) |
| --- | --- | --- |
| 1 | C1-P2-C4-C5 -47°; C7-C8-O9-C10 106°; C8-O9-C10-F11 -59°; P2 on C4 equatorial; C17 on C4 axial; O9 on C8 equatorial; N15 on C14 equatorial | 0.00 |
| 2 | C1-P2-C4-C5 175°; C7-C8-O9-C10 132°; C8-O9-C10-F11 178°; P2 on C4 axial; C17 on C4 equatorial; O9 on C8 axial; N15 on C14 axial | 2.51 |
| 3 | C1-P2-C4-C5 -157°; C7-C8-O9-C10 105°; C8-O9-C10-F11 61°; P2 on C4 equatorial; C17 on C4 axial; O9 on C8 equatorial; N15 on C14 equatorial | 3.01 |
| 4 | C1-P2-C4-C5 79°; C7-C8-O9-C10 103°; C8-O9-C10-F11 -59°; P2 on C4 equatorial; C17 on C4 axial; O9 on C8 equatorial; N15 on C14 equatorial | 5.85 |
| 5 | C1-P2-C4-C5 -48°; C7-C8-O9-C10 155°; C8-O9-C10-F11 95°; P2 on C4 equatorial; C17 on C4 axial; O9 on C8 equatorial; N15 on C14 equatorial | 8.40 |

## CP(C)[C@]12CCC[C@H](OC(F)(F)F)[C@@H]1NSC2

| conformer | shape | ΔE (kJ/mol) |
| --- | --- | --- |
| 1 | C1-P2-C4-C5 178°; C7-C8-O9-C10 102°; C8-O9-C10-F11 64°; P2 on C4 axial; C17 on C4 equatorial; O9 on C8 axial; N15 on C14 equatorial | 0.00 |
| 2 | C1-P2-C4-C5 -78°; C7-C8-O9-C10 104°; C8-O9-C10-F11 -176°; P2 on C4 axial; C17 on C4 equatorial; O9 on C8 axial; N15 on C14 equatorial | 0.41 |
| 3 | C1-P2-C4-C5 179°; C7-C8-O9-C10 62°; C8-O9-C10-F11 -79°; P2 on C4 axial; C17 on C4 equatorial; O9 on C8 axial; N15 on C14 equatorial | 1.38 |
| 4 | C1-P2-C4-C5 -175°; C7-C8-O9-C10 91°; C8-O9-C10-F11 64° | 14.02 |
| 5 | C1-P2-C4-C5 48°; C7-C8-O9-C10 103°; C8-O9-C10-F11 64°; P2 on C4 axial; C17 on C4 equatorial; O9 on C8 axial; N15 on C14 equatorial | 15.74 |

## CP(C)[C@]12CCC[C@@H](OC(F)(F)F)[C@H]1NSC2

| conformer | shape | ΔE (kJ/mol) |
| --- | --- | --- |
| 1 | C1-P2-C4-C5 177°; C7-C8-O9-C10 -136°; C8-O9-C10-F11 63°; P2 on C4 axial; C17 on C4 equatorial; O9 on C8 equatorial; N15 on C14 axial | 0.00 |
| 2 | C1-P2-C4-C5 51°; C7-C8-O9-C10 -110°; C8-O9-C10-F11 -62°; P2 on C4 equatorial; C17 on C4 axial; O9 on C8 axial; N15 on C14 equatorial | 15.20 |
| 3 | C1-P2-C4-C5 -53°; C7-C8-O9-C10 -109°; C8-O9-C10-F11 -62°; P2 on C4 equatorial; C17 on C4 axial; O9 on C8 axial; N15 on C14 equatorial | 16.12 |
| 4 | C1-P2-C4-C5 -62°; C7-C8-O9-C10 -133°; C8-O9-C10-F11 -179° | 20.20 |

## CP(C)[C@]12CCC[C@@H](OC(F)(F)F)[C@@H]1NSC2

| conformer | shape | ΔE (kJ/mol) |
| --- | --- | --- |
| 1 | C1-P2-C4-C5 -154°; C7-C8-O9-C10 -119°; C8-O9-C10-F11 61°; P2 on C4 axial; C17 on C4 equatorial; O9 on C8 equatorial; N15 on C14 equatorial | 0.00 |
| 2 | C1-P2-C4-C5 -54°; C7-C8-O9-C10 -102°; C8-O9-C10-F11 56°; P2 on C4 axial; C17 on C4 equatorial; O9 on C8 equatorial; N15 on C14 equatorial | 4.58 |
| 3 | C1-P2-C4-C5 -153°; C7-C8-O9-C10 -159°; C8-O9-C10-F11 11°; P2 on C4 axial; C17 on C4 equatorial; O9 on C8 equatorial; N15 on C14 equatorial | 9.80 |
| 4 | C1-P2-C4-C5 24°; C7-C8-O9-C10 -119°; C8-O9-C10-F11 -60°; P2 on C4 axial; C17 on C4 equatorial; O9 on C8 equatorial; N15 on C14 equatorial | 13.06 |
| 5 | C1-P2-C4-C5 -53°; C7-C8-O9-C10 46°; C8-O9-C10-F11 -75°; P2 on C4 axial; C17 on C4 equatorial; O9 on C8 equatorial; N15 on C14 equatorial | 14.07 |

## CP(C)[C@]12CCC[C@@]1(B(O)O)CCC[C@H](Br)C2

| conformer | shape | ΔE (kJ/mol) |
| --- | --- | --- |
| 1 | C1-P2-C4-C5 39°; C7-C8-B9-O10 -178°; C8-B9-O10-H30 17°; C8-B9-O11-H31 173° | 0.00 |
| 2 | C1-P2-C4-C5 54°; C7-C8-B9-O10 -167°; C8-B9-O10-H30 20°; C8-B9-O11-H31 173° | 3.20 |
| 3 | C1-P2-C4-C5 -42°; C7-C8-B9-O10 32°; C8-B9-O10-H30 -8°; C8-B9-O11-H31 -178° | 11.11 |
| 4 | C1-P2-C4-C5 -68°; C7-C8-B9-O10 142°; C8-B9-O10-H30 1°; C8-B9-O11-H31 -179° | 12.72 |
| 5 | C1-P2-C4-C5 -38°; C7-C8-B9-O10 34°; C8-B9-O10-H30 177°; C8-B9-O11-H31 -178° | 25.03 |